# Bond strengths (computed, isolated molecules, 298.15 K, from a machine-learned potential, ±0.5 kcal/mol)

## C=C(C)C(F)(F)F

| bond | radicals formed | bond dissociation enthalpy (kcal/mol) |
| --- | --- | --- |
| C-C | C=[C]C(F)(F)F + [CH3] | 105.1 |
| C-C | C=[C]C + F[C](F)F | 107.2 |
| C-F | C=C(C)[C](F)F + [F] | 117.7 |
| C-H | [CH]=C(C)C(F)(F)F + [H] | 113.1 |
| C-H | [CH2]C(=C)C(F)(F)F + [H] | 89.9 |

## CC#CC(C)(O)OC

| bond | radicals formed | bond dissociation enthalpy (kcal/mol) |
| --- | --- | --- |
| C-C | [CH3] + [C]#CC(C)(O)OC | 126.2 |
| C-C | [C]#CC + CO[C](C)O | 118.1 |
| C-C | CC#C[C](O)OC + [CH3] | 80.1 |
| C-O | CC#C[C](C)OC + [OH] | 85.8 |
| C-O | CC#C[C](C)O + C[O] | 76.6 |
| C-O | CC#CC(C)([O])O + [CH3] | 85.6 |
| C-H | [CH2]C#CC(C)(O)OC + [H] | 91.5 |
| C-H | [CH2]C(O)(C#CC)OC + [H] | 103.7 |
| O-H | CC#CC(C)([O])OC + [H] | 107.6 |
| C-H | [CH2]OC(C)(O)C#CC + [H] | 97.7 |

## COCSCC(C)(C)C

| bond | radicals formed | bond dissociation enthalpy (kcal/mol) |
| --- | --- | --- |
| C-O | [CH3] + CC(C)(C)CSC[O] | 82.5 |
| C-O | C[O] + [CH2]SCC(C)(C)C | 79.4 |
| C-S | [CH2]OC + CC(C)(C)C[S] | 71.0 |
| C-S | COC[S] + [CH2]C(C)(C)C | 74.8 |
| C-C | [CH2]SCOC + C[C](C)C | 80.3 |
| C-C | COCSC[C](C)C + [CH3] | 86.2 |
| C-H | [CH2]OCSCC(C)(C)C + [H] | 97.0 |
| C-H | CO[CH]SCC(C)(C)C + [H] | 93.3 |
| C-H | COCS[CH]C(C)(C)C + [H] | 94.2 |
| C-H | [CH2]C(C)(C)CSCOC + [H] | 102.3 |

## O=[N+]([O-])C=CC[N+](=O)[O-]

| bond | radicals formed | bond dissociation enthalpy (kcal/mol) |
| --- | --- | --- |
| C-C | [CH]=C[N+](=O)[O-] + [CH2][N+](=O)[O-] | 100.7 |
| C-H | O=[N+]([O-])[C]=CC[N+](=O)[O-] + [H] | 117.1 |
| C-H | O=[N+]([O-])C=[C]C[N+](=O)[O-] + [H] | 111.6 |
| C-H | O=[N+]([O-])[CH]C=C[N+](=O)[O-] + [H] | 85.1 |
| C-N | O=[N+][O-] + [CH]=CC[N+](=O)[O-] | 69.2 |
| C-N | [CH2]C=C[N+](=O)[O-] + O=[N+][O-] | 41.4 |

## CC(=O)Nc1nnsn1

| bond | radicals formed | bond dissociation enthalpy (kcal/mol) |
| --- | --- | --- |
| C-C | [CH3] + O=[C]Nc1nnsn1 | 90.3 |
| C-N | C[C]=O + [NH]c1nnsn1 | 87.2 |
| C-N | CC([NH])=O + [c]1nnsn1 | 115.8 |
| C-H | [CH2]C(=O)Nc1nnsn1 + [H] | 98.2 |
| N-H | CC(=O)[N]c1nnsn1 + [H] | 103.1 |

## CSCC(C)(C)C#N

| bond | radicals formed | bond dissociation enthalpy (kcal/mol) |
| --- | --- | --- |
| C-S | [CH3] + CC(C)(C#N)C[S] | 72.8 |
| C-S | C[S] + [CH2]C(C)(C)C#N | 73.5 |
| C-C | [CH2]SC + C[C](C)C#N | 70.7 |
| C-C | CSC[C](C)C#N + [CH3] | 78.0 |
| C-C | CSC[C](C)C + [C]#N | 115.5 |
| C-H | [CH2]SCC(C)(C)C#N + [H] | 93.8 |
| C-H | CS[CH]C(C)(C)C#N + [H] | 93.1 |
| C-H | [CH2]C(C)(C#N)CSC + [H] | 103.3 |

## COC1CSC(NN)C1

| bond | radicals formed | bond dissociation enthalpy (kcal/mol) |
| --- | --- | --- |
| C-O | [CH3] + NNC1CC([O])CS1 | 84.7 |
| C-O | C[O] + NNC1C[CH]CS1 | 85.6 |
| C-N | COC1C[CH]SC1 + [NH]N | 63.9 |
| N-N | COC1CSC([NH])C1 + [NH2] | 66.5 |
| C-H | [CH2]OC1CSC(NN)C1 + [H] | 97.2 |
| C-H | CO[C]1CSC(NN)C1 + [H] | 96.1 |
| C-H | COC1[CH]SC(NN)C1 + [H] | 92.4 |
| C-H | COC1CS[C](NN)C1 + [H] | 92.8 |
| N-H | COC1CSC([N]N)C1 + [H] | 82.0 |
| N-H | COC1CSC(N[NH])C1 + [H] | 84.8 |
| C-H | COC1[CH]C(NN)SC1 + [H] | 101.0 |

## CC(=O)CC(=O)NCF

| bond | radicals formed | bond dissociation enthalpy (kcal/mol) |
| --- | --- | --- |
| C-C | [CH3] + O=[C]CC(=O)NCF | 86.7 |
| C-C | C[C]=O + [CH2]C(=O)NCF | 80.8 |
| C-C | [CH2]C(C)=O + O=[C]NCF | 83.6 |
| C-N | CC(=O)C[C]=O + [NH]CF | 98.0 |
| C-N | CC(=O)CC([NH])=O + [CH2]F | 103.0 |
| C-F | [CH2]NC(=O)CC(C)=O + [F] | 108.7 |
| C-H | [CH2]C(=O)CC(=O)NCF + [H] | 96.1 |
| C-H | CC(=O)[CH]C(=O)NCF + [H] | 91.2 |
| N-H | CC(=O)CC(=O)[N]CF + [H] | 112.5 |
| C-H | CC(=O)CC(=O)N[CH]F + [H] | 98.7 |